Calculated conformers (isolated molecules, atoms numbered as in the SMILES, hydrogens last, from a machine-learned potential, ±0.4 kJ/mol):

CC(=O)COC(=O)NCC#N:

{"conformer": "1", "shape": "C1-C2-C4-O5 -174°; C2-C4-O5-C6 72°; C4-O5-C6-O7 10°; O5-C6-N8-C9 -173°; C6-N8-C9-C10 98°", "delta_e_kj_per_mol": 0.0}
{"conformer": "2", "shape": "C1-C2-C4-O5 -174°; C2-C4-O5-C6 72°; C4-O5-C6-O7 9°; O5-C6-N8-C9 -171°; C6-N8-C9-C10 90°", "delta_e_kj_per_mol": 0.0}
{"conformer": "3", "shape": "C1-C2-C4-O5 1°; C2-C4-O5-C6 80°; C4-O5-C6-O7 -2°; O5-C6-N8-C9 167°; C6-N8-C9-C10 -83°", "delta_e_kj_per_mol": 1.5}
{"conformer": "4", "shape": "C1-C2-C4-O5 0°; C2-C4-O5-C6 81°; C4-O5-C6-O7 -1°; O5-C6-N8-C9 -169°; C6-N8-C9-C10 87°", "delta_e_kj_per_mol": 2.6}
{"conformer": "5", "shape": "C1-C2-C4-O5 -172°; C2-C4-O5-C6 72°; C4-O5-C6-O7 9°; O5-C6-N8-C9 -6°; C6-N8-C9-C10 -76°", "delta_e_kj_per_mol": 5.1}

CC(=O)COC(=O)NCC(C)C:

{"conformer": "1", "shape": "C1-C2-C4-O5 -170°; C2-C4-O5-C6 69°; C4-O5-C6-O7 11°; O5-C6-N8-C9 170°; C6-N8-C9-C10 -74°", "delta_e_kj_per_mol": 0.0}
{"conformer": "2", "shape": "C1-C2-C4-O5 -11°; C2-C4-O5-C6 86°; C4-O5-C6-O7 -2°; O5-C6-N8-C9 178°; C6-N8-C9-C10 -103°", "delta_e_kj_per_mol": 1.5}
{"conformer": "3", "shape": "C1-C2-C4-O5 2°; C2-C4-O5-C6 80°; C4-O5-C6-O7 -1°; O5-C6-N8-C9 174°; C6-N8-C9-C10 -79°", "delta_e_kj_per_mol": 1.6}
{"conformer": "4", "shape": "C1-C2-C4-O5 170°; C2-C4-O5-C6 -71°; C4-O5-C6-O7 -8°; O5-C6-N8-C9 179°; C6-N8-C9-C10 -105°", "delta_e_kj_per_mol": 2.8}
{"conformer": "5", "shape": "C1-C2-C4-O5 -168°; C2-C4-O5-C6 71°; C4-O5-C6-O7 10°; O5-C6-N8-C9 16°; C6-N8-C9-C10 71°", "delta_e_kj_per_mol": 4.1}

CC(=O)COC(=O)NCC(N)=O:

{"conformer": "1", "shape": "C1-C2-C4-O5 -178°; C2-C4-O5-C6 67°; C4-O5-C6-O7 18°; O5-C6-N8-C9 170°; C6-N8-C9-C10 -87°; hydrogen bond N11-H···O3 2.16 Å", "delta_e_kj_per_mol": 0.0}
{"conformer": "2", "shape": "C1-C2-C4-O5 171°; C2-C4-O5-C6 -69°; C4-O5-C6-O7 -11°; O5-C6-N8-C9 -4°; C6-N8-C9-C10 -87°; hydrogen bond N11-H···O3 2.07 Å", "delta_e_kj_per_mol": 3.7}
{"conformer": "3", "shape": "C1-C2-C4-O5 -174°; C2-C4-O5-C6 69°; C4-O5-C6-O7 10°; O5-C6-N8-C9 176°; C6-N8-C9-C10 -82°; hydrogen bond N11-H···O7 2.10 Å", "delta_e_kj_per_mol": 5.2}
{"conformer": "4", "shape": "C1-C2-C4-O5 -172°; C2-C4-O5-C6 70°; C4-O5-C6-O7 9°; O5-C6-N8-C9 177°; C6-N8-C9-C10 84°; hydrogen bond N11-H···O7 2.05 Å", "delta_e_kj_per_mol": 7.6}
{"conformer": "5", "shape": "C1-C2-C4-O5 12°; C2-C4-O5-C6 76°; C4-O5-C6-O7 1°; O5-C6-N8-C9 179°; C6-N8-C9-C10 -81°; hydrogen bond N11-H···O7 2.08 Å", "delta_e_kj_per_mol": 8.6}